# Computed bond dissociation enthalpies (gas phase, 298.15 K, some bonds left out, machine-learned potential, ±0.5 kcal/mol)

## CC(=O)c1cccc(Br)c1Cl

bond: radicals formed | bond dissociation enthalpy (kcal/mol)
C-Br: CC(=O)c1ccc[c]c1Cl + [Br] (bromine atom) | 80.9
C-C: [CH3] (methyl radical) + O=[C]c1cccc(Br)c1Cl | 83.3
C-Cl: CC(=O)c1[c]c(Br)ccc1 + [Cl] (chlorine atom) | 90.7
C-C: C[C]=O (acetyl radical) + Clc1[c]cccc1Br | 94.4
C-H: [CH2]C(=O)c1cccc(Br)c1Cl + [H] (hydrogen atom) | 95.1
C-H: CC(=O)c1c[c]cc(Br)c1Cl + [H] (hydrogen atom) | 113.6
C-H: CC(=O)c1cc[c]c(Br)c1Cl + [H] (hydrogen atom) | 113.9
C-H: CC(=O)c1[c]ccc(Br)c1Cl + [H] (hydrogen atom) | 114.9

## OB(O)C1C=CCCC1[SiH3]

C-H: OB(O)[C]1C=CCCC1[SiH3] + [H] (hydrogen atom) | 76.6
C-Si: OB(O)C1[CH]CCC=C1 + [SiH3] | 80.9
C-H: OB(O)C1C=C[CH]CC1[SiH3] + [H] (hydrogen atom) | 83.2
C-B: O[B]O + [SiH3]C1[CH]C=CCC1 | 84.2
C-H: OB(O)C1C=CCC[C]1[SiH3] + [H] (hydrogen atom) | 91.8
Si-H: OB(O)C1C=CCCC1[SiH2] + [H] (hydrogen atom) | 91.9
C-H: OB(O)C1C=CC[CH]C1[SiH3] + [H] (hydrogen atom) | 98.3
C-H: OB(O)C1[C]=CCCC1[SiH3] + [H] (hydrogen atom) | 108.2
C-H: OB(O)C1C=[C]CCC1[SiH3] + [H] (hydrogen atom) | 109.2
O-H: [O]B(O)C1C=CCCC1[SiH3] + [H] (hydrogen atom) | 114.3
B-O: [OH] (hydroxyl radical) + O[B]C1C=CCCC1[SiH3] | 149.8

## CC(=O)NCC(=O)C=C(O)c1ccco1

C-H: CC(=O)N[CH]C(=O)C=C(O)c1ccco1 + [H] (hydrogen atom) | 80.0
C-C: [CH2]NC(C)=O + O=[C]C=C(O)c1ccco1 | 83.5
C-C: [CH3] (methyl radical) + O=[C]NCC(=O)C=C(O)c1ccco1 | 89.1
C-N: CC([NH])=O + [CH2]C(=O)C=C(O)c1ccco1 | 90.6
O-H: CC(=O)NCC(=O)C=C([O])c1ccco1 + [H] (hydrogen atom) | 95.7
C-N: C[C]=O (acetyl radical) + [NH]CC(=O)C=C(O)c1ccco1 | 97.3
C-H: [CH2]C(=O)NCC(=O)C=C(O)c1ccco1 + [H] (hydrogen atom) | 98.5
N-H: CC(=O)[N]CC(=O)C=C(O)c1ccco1 + [H] (hydrogen atom) | 110.0
C-C: CC(=O)NC[C]=O + [CH]=C(O)c1ccco1 | 113.4
C-H: CC(=O)NCC(=O)[C]=C(O)c1ccco1 + [H] (hydrogen atom) | 118.0
C-O: CC(=O)NCC(=O)C=[C]c1ccco1 + [OH] (hydroxyl radical) | 119.4
C-H: CC(=O)NCC(=O)C=C(O)c1cc[c]o1 + [H] (hydrogen atom) | 120.2
C-H: CC(=O)NCC(=O)C=C(O)c1c[c]co1 + [H] (hydrogen atom) | 120.4
C-H: CC(=O)NCC(=O)C=C(O)c1[c]cco1 + [H] (hydrogen atom) | 121.2

## C=CCC(C)CO

C-C: [CH2]C=C (allyl radical) + C[CH]CO | 74.3
C-H: C=C[CH]C(C)CO + [H] (hydrogen atom) | 86.0
C-C: C=CC[CH]C + [CH2]O | 86.1
C-C: C=CC[CH]CO + [CH3] (methyl radical) | 89.5
C-H: C=CCC(C)[CH]O + [H] (hydrogen atom) | 94.7
C-O: [CH2]C(C)CC=C + [OH] (hydroxyl radical) | 94.8
C-H: C=CC[C](C)CO + [H] (hydrogen atom) | 97.4
C-C: [CH]=C (vinyl radical) + [CH2]C(C)CO | 100.8
C-H: [CH2]C(CO)CC=C + [H] (hydrogen atom) | 101.7
O-H: C=CCC(C)C[O] + [H] (hydrogen atom) | 104.9
C-H: C=[C]CC(C)CO + [H] (hydrogen atom) | 107.8
C-H: [CH]=CCC(C)CO + [H] (hydrogen atom) | 111.2

## CN(C=O)C[Si](C)(C)C

C-Si: [CH2]N(C)C=O + C[Si](C)C | 81.7
C-N: [CH3] (methyl radical) + C[Si](C)(C)C[N]C=O | 85.3
C-H: CN([CH][Si](C)(C)C)C=O + [H] (hydrogen atom) | 89.0
C-N: C[N]C=O + [CH2][Si](C)(C)C | 89.1
C-N: C[N]C[Si](C)(C)C + [CH]=O (formyl radical) | 90.9
C-Si: CN(C=O)C[Si](C)C + [CH3] (methyl radical) | 92.4
C-H: [CH2]N(C=O)C[Si](C)(C)C + [H] (hydrogen atom) | 92.5
C-H: CN([C]=O)C[Si](C)(C)C + [H] (hydrogen atom) | 94.3
C-H: [CH2][Si](C)(C)CN(C)C=O + [H] (hydrogen atom) | 100.7

## COCN=CCCc1ccccc1

C-C: [CH2]C=NCOC + [CH2]c1ccccc1 (benzyl radical) | 66.9
C-N: [CH2]OC + [N]=CCCc1ccccc1 | 74.5
C-O: C[O] (methoxy radical) + [CH2]N=CCCc1ccccc1 | 76.8
C-H: CO[CH]N=CCCc1ccccc1 + [H] (hydrogen atom) | 79.6
C-O: [CH3] (methyl radical) + [O]CN=CCCc1ccccc1 | 82.5
C-H: COCN=CC[CH]c1ccccc1 + [H] (hydrogen atom) | 87.6
C-H: COCN=C[CH]Cc1ccccc1 + [H] (hydrogen atom) | 88.5
C-C: [CH]=NCOC + [CH2]Cc1ccccc1 | 91.6
C-H: [CH2]OCN=CCCc1ccccc1 + [H] (hydrogen atom) | 96.0
C-H: COCN=[C]CCc1ccccc1 + [H] (hydrogen atom) | 96.8
C-C: [CH2]CC=NCOC + [c]1ccccc1 (phenyl radical) | 103.1
C-H: COCN=CCCc1[c]cccc1 + [H] (hydrogen atom) | 112.5
C-H: COCN=CCCc1c[c]ccc1 + [H] (hydrogen atom) | 112.5
C-H: COCN=CCCc1cc[c]cc1 + [H] (hydrogen atom) | 112.9

## CC1(C2CC2)OCCO1

C-C: [CH3] (methyl radical) + C1CO[C](C2CC2)O1 | 86.6
C-C: C[C]1OCCO1 + [CH]1CC1 | 95.2
C-H: CC1(C2CC2)O[CH]CO1 + [H] (hydrogen atom) | 95.2
C-H: [CH2]C1(C2CC2)OCCO1 + [H] (hydrogen atom) | 103.8
C-H: CC1([C]2CC2)OCCO1 + [H] (hydrogen atom) | 108.1
C-H: CC1(C2[CH]C2)OCCO1 + [H] (hydrogen atom) | 108.9